A distorted molecule: calculated forces (eV/Å, ±0.009) and positions (Å); atoms in the order of the SMILES, hydrogens last

O=C(/C=C\[C@@H](O)S)c1ccc(C(F)(F)F)cc1

Energy above the relaxed shape: 1.75 eV

atom Fx Fy Fz x y z
O1 -3.10 -3.75 0.80 0.74 2.12 -0.15
C2 3.20 3.33 0.36 -0.04 1.13 0.25
C3 1.36 3.75 -0.70 -0.98 1.26 1.38
C4 1.42 -1.99 -0.67 -1.16 2.41 2.14
C5 0.21 0.18 -0.28 -0.22 3.56 2.37
O6 -1.31 2.74 7.98 1.13 3.33 2.09
S7 0.12 -0.51 0.37 -0.93 4.98 1.39
C8 -0.58 -0.32 -0.51 0.12 -0.23 -0.31
C9 1.52 2.83 -0.32 0.64 -0.35 -1.61
C10 1.64 1.19 -2.40 0.82 -1.57 -2.19
C11 -2.40 -3.77 2.75 0.51 -2.68 -1.54
C12 2.48 -1.88 1.06 0.54 -4.04 -2.23
F13 -0.69 0.39 -0.58 -0.61 -4.43 -2.71
F14 -1.14 0.57 0.65 1.49 -4.12 -3.21
F15 -0.40 1.78 -0.65 0.90 -5.09 -1.36
C16 0.17 1.95 -0.03 -0.11 -2.63 -0.26
C17 2.10 -1.16 -4.65 -0.32 -1.38 0.41
H18 -1.87 -1.69 0.45 -1.73 0.57 1.34
H19 -0.86 0.15 0.35 -1.96 2.38 2.84
H20 0.35 0.05 -0.57 -0.33 3.84 3.43
H21 0.57 -2.45 -7.19 1.21 3.05 1.28
H22 -0.05 0.17 -0.27 -0.93 4.22 0.30
H23 -1.35 -1.67 1.29 1.11 0.57 -2.15
H24 -0.27 0.63 0.09 1.32 -1.73 -3.15
H25 -0.06 -0.68 0.28 -0.45 -3.52 0.21
H26 -1.05 0.16 2.38 -0.77 -1.35 1.32